Calculated geometry (isolated molecules, Å, at the energy minimum):

CC[C@H]1CCN(CN)C1, C7H16N2:

Rotational constants (GHz): 2.694, 0.975, 0.765

25
C7H16N2
H 1.8400 -2.6864 -1.2232
H -3.1317 -0.2001 -1.0711
C -2.3523 1.1330 0.2541
H 1.0565 -1.5201 -2.2856
H -2.7358 1.7291 1.0823
C 1.0638 0.5015 1.4618
N -3.4095 0.2729 -0.2228
H -2.0896 1.8261 -0.5605
C 1.9413 -1.6982 -1.6737
H -0.0083 2.2088 0.6573
C 0.9200 -0.5811 0.3653
H 1.1165 0.0463 2.4487
H 2.8042 -1.7196 -2.3377
N -1.1683 0.4409 0.7358
H 2.2050 0.3534 -1.0676
H 3.0117 -0.8081 -0.0343
C -0.4087 -0.2279 -0.3104
H -0.5664 1.7462 2.2756
H 1.9660 1.0962 1.3204
H -0.2225 0.4597 -1.1579
H 0.8160 -1.5594 0.8384
C 2.0947 -0.6297 -0.6002
H -0.9416 -1.0976 -0.6912
C -0.1979 1.3543 1.3285
H -3.6034 -0.4401 0.4680

CC[C@H]1CCN(SC)C1, C7H15NS:

Rotational constants (GHz): 3.471, 0.658, 0.628

24
C7H15NS
H 1.8272 -1.4076 0.1097
H 0.6553 1.1360 -1.7555
C -0.8691 -0.8158 0.5017
H -0.3419 2.8736 2.1520
C 0.3461 0.7689 -0.7783
C 0.0009 -0.7119 -0.7592
H -1.5735 -1.6438 0.4617
H -1.4687 0.9554 1.6236
N -0.9136 1.3921 -0.3899
H 1.1554 0.9695 -0.0596
H 1.0891 3.0835 1.1060
C 0.0529 3.3716 1.2685
H 0.2771 -3.3689 0.1402
C -1.5750 0.5444 0.6161
H -0.6183 -0.9225 -1.6357
C 0.8302 -3.1067 -0.7615
H -2.6392 0.4908 0.3912
H 1.8217 -1.4144 -1.6431
H 1.7128 -3.7427 -0.8070
H 0.0091 4.4483 1.4273
S -0.9683 3.0529 -0.1903
H 0.2004 -3.3453 -1.6190
H -0.2202 -0.9752 1.3657
C 1.2096 -1.6321 -0.7646

CCN1CC[C@H](Br)C1, C6H12BrN:

Rotational constants (GHz): 4.602, 0.563, 0.524

20
C6H12BrN
H -1.7021 0.9445 -2.2721
C 0.3234 -1.3429 0.3821
H -0.9900 -1.5633 2.0866
H 1.1547 1.1884 0.3639
H 1.4183 -1.3284 0.2610
H 0.7092 0.7837 2.6453
H -0.1637 -1.0370 -2.1533
C -0.0368 -1.1097 1.8412
C -0.6233 1.0465 -2.3757
N -0.3048 -0.2058 -0.2723
H -0.3289 2.0136 -1.9711
C 0.0999 0.9295 0.5529
H -0.0581 -2.2848 -0.0079
H 1.1773 0.0362 -1.7483
Br 1.2320 -1.9737 3.0395
H -1.0336 0.7280 2.4022
H -0.5087 1.8053 0.3405
C -0.0761 0.4205 1.9880
H -0.3734 1.0419 -3.4353
C 0.0846 -0.0924 -1.6671

CCN1CC[C@H](C2CC2)C1, C9H17N:

Rotational constants (GHz): 3.127, 0.685, 0.629

27
C9H17N
H 2.0908 2.9416 -0.8126
C -1.5615 0.2441 -0.3985
H 2.9768 2.5987 -2.3050
C -1.8552 -1.3433 2.5695
H -1.2214 -1.8867 -0.0013
H 1.2314 2.8091 -2.3489
H 1.4144 -1.1264 0.2809
H 0.0839 -1.9569 3.4766
H -0.6972 2.0189 -1.3590
H 0.6683 -1.3957 -1.3106
C 0.6146 -0.7989 -0.3834
C -0.7744 -0.9227 0.2500
N 0.7352 0.6216 -0.6822
H -2.1547 -0.8063 3.4561
C 2.0537 2.4062 -1.7601
C -0.5450 0.9432 -1.3011
C -0.5145 -2.0341 2.5818
H -0.5913 0.5348 -2.3259
C 1.8851 0.9181 -1.5152
H 2.7685 0.5298 -1.0058
C -0.7212 -0.8038 1.7494
H -1.9142 0.9230 0.3767
H -0.2543 0.1061 2.1061
H -0.4350 -2.9784 2.0622
H 1.8078 0.3858 -2.4795
H -2.6614 -1.8291 2.0385
H -2.4293 -0.0987 -0.9586

CCN1CC[C@H](C=O)C1, C7H13NO:

Rotational constants (GHz): 2.984, 0.989, 0.810

22
C7H13NO
H -0.8914 -1.4517 1.7327
C 0.2624 0.6793 0.5762
H -0.5889 -2.5543 0.3885
H 1.0965 -2.9314 2.1281
H 1.6953 1.1470 -1.7004
C -0.0673 1.7183 -0.5078
C -1.1206 1.0037 -1.3947
H -1.6682 -1.1256 -1.3337
C -1.3856 -0.3107 -0.6688
C 1.1583 2.0360 -1.3161
N -0.1112 -0.5924 -0.0253
H -0.3335 0.8854 1.4806
H 1.5641 -1.2372 2.1202
H -2.0159 1.6063 -1.5230
H -2.1864 -0.1815 0.0782
H -0.4421 2.6461 -0.0819
C -0.1846 -1.6919 0.9203
O 1.5563 3.1503 -1.5552
H -0.7086 0.8025 -2.3842
H 1.3148 0.6865 0.8602
H 1.8847 -2.2411 0.7034
C 1.1720 -2.0435 1.5026

CCN1CC[C@H](Cc2ccccc2)C1, C13H19N:

Rotational constants (GHz): 1.242, 0.383, 0.316

33
C13H19N
H -3.1632 -0.4003 4.3253
H -0.6901 -0.9789 -1.6452
C -0.8344 1.0687 1.5823
H 1.3078 2.3299 -1.5640
H 1.0972 -2.9835 -0.3471
H 2.7326 -2.3385 -0.1829
C -0.3593 0.1250 2.4915
H 0.6721 -0.1983 2.4276
H -0.8036 -1.1337 4.1714
C 1.7800 -1.8045 -2.0354
H 0.6494 0.0758 -3.4879
C 2.0185 -2.7656 -0.8852
C -3.0006 0.9549 2.6651
N 1.3654 -0.4914 -1.5798
C 0.0335 -0.4668 -0.9871
H 2.2507 0.7135 -3.0620
C -0.2977 1.0275 -0.8905
H 0.0162 -0.9642 -0.0189
C -1.1910 -0.4025 3.4756
H 2.4173 -3.7087 -1.2563
H -1.3598 1.1859 -1.0804
H -0.0216 2.2400 -2.7150
C 0.5677 1.6622 -2.0056
C -2.1658 1.4779 1.6856
C 0.0417 1.6086 0.4862
C -2.5150 0.0094 3.5638
H 2.7039 -1.6795 -2.6026
H 1.0302 -2.2251 -2.7279
H -2.5499 2.2147 0.9907
H 1.0896 1.3900 0.7025
C 1.2649 0.4756 -2.6639
H -0.0589 2.6960 0.4405
H -4.0278 1.2858 2.7298